## Conformers (calculated, isolated molecules, atoms numbered as in the SMILES, hydrogens last, ±0.004 eV)

### CN(C)c1n[nH]c(OC(=O)N2CO[C@@]34CCCC[C@H]3CCO[C@@H]24)n1

conformer,shape,relative energy (eV)
1,C1-N2-C4-N5 -152°; N6-C7-O8-C9 -1°; C7-O8-C9-O10 -2°; O8-C9-N11-C12 172°; hydrogen bond N6-H···O10 2.08 Å,0.000
2,C1-N2-C4-N5 153°; N6-C7-O8-C9 -3°; C7-O8-C9-O10 -1°; O8-C9-N11-C12 173°; hydrogen bond N6-H···O10 2.07 Å,0.001
3,C1-N2-C4-N5 152°; N6-C7-O8-C9 1°; C7-O8-C9-O10 1°; O8-C9-N11-C12 -11°; hydrogen bond N6-H···O10 2.07 Å,0.004
4,C1-N2-C4-N5 -14°; N6-C7-O8-C9 3°; C7-O8-C9-O10 0°; O8-C9-N11-C12 -13°; hydrogen bond N6-H···O10 2.07 Å,0.004

### CN(C)c1nc(Br)c(N)cc1C(=O)c1ncnc2cc(N)ccc12

conformer,shape,relative energy (eV)
1,C1-N2-C4-N5 17°; C6-C8-N9-H31 -23°; C10-C11-C12-O13 40°; C11-C12-C14-N15 43°; C19-C20-N21-H36 21°,0.000
2,C1-N2-C4-N5 16°; C6-C8-N9-H31 22°; C10-C11-C12-O13 41°; C11-C12-C14-N15 42°; C19-C20-N21-H36 21°,0.007
3,C1-N2-C4-N5 16°; C6-C8-N9-H31 23°; C10-C11-C12-O13 29°; C11-C12-C14-N15 -126°; C19-C20-N21-H36 21°,0.062

### CN(C)c1nc(C(=O)Nc2ccc(O)c3scnc23)nnc1C=O

conformer,shape,relative energy (eV)
1,C1-N2-C4-N5 160°; N5-C6-C7-O8 3°; C6-C7-N9-C10 180°; C7-N9-C10-C11 -1°; C12-C13-O14-H34 0°,0.000
2,C1-N2-C4-N5 158°; N5-C6-C7-O8 -180°; C6-C7-N9-C10 179°; C7-N9-C10-C11 -1°; C12-C13-O14-H34 0°,0.082
3,C1-N2-C4-N5 -7°; N5-C6-C7-O8 179°; C6-C7-N9-C10 178°; C7-N9-C10-C11 0°; C12-C13-O14-H34 180°,0.157

### CN(C)c1nc(C(F)F)nn1C=O

conformer,shape,relative energy (eV)
1,C1-N2-C4-N5 5°; N5-C6-C7-F8 -58°; N10-N11-C12-O13 -170°,0.000
2,C1-N2-C4-N5 -7°; N5-C6-C7-F8 58°; N10-N11-C12-O13 167°,0.004
3,C1-N2-C4-N5 -133°; N5-C6-C7-F8 -77°; N10-N11-C12-O13 -170°,0.045
4,C1-N2-C4-N5 12°; N5-C6-C7-F8 61°; N10-N11-C12-O13 12°,0.170

### CN(C)c1nc(C(N)(C(=O)O)C(=O)O)no1

conformer,shape,relative energy (eV)
1,C1-N2-C4-N5 -169°; N5-C6-C7-N8 179°; C6-C7-N8-H23 -1°; C6-C7-C9-O10 110°; C7-C9-O11-H25 -8°; hydrogen bond N8-H···N15 2.14 Å; hydrogen bond N8-H···O10 2.12 Å; hydrogen bond O11-H···O13 1.88 Å; hydrogen bond O14-H···N8 1.83 Å,0.000
2,C1-N2-C4-N5 169°; N5-C6-C7-N8 176°; C6-C7-N8-H23 -118°; C6-C7-C9-O10 110°; C7-C9-O11-H25 -7°; hydrogen bond N8-H···O10 2.12 Å; hydrogen bond N8-H···N15 2.15 Å; hydrogen bond O11-H···O13 1.89 Å; hydrogen bond O14-H···N8 1.83 Å,0.001
3,C1-N2-C4-N5 170°; N5-C6-C7-N8 36°; C6-C7-N8-H23 -10°; C6-C7-C9-O10 -107°; C7-C9-O11-H25 5°; hydrogen bond N8-H···N5 2.30 Å; hydrogen bond N8-H···O10 2.11 Å; hydrogen bond O11-H···O13 1.90 Å; hydrogen bond O14-H···N8 1.84 Å,0.030
4,C1-N2-C4-N5 -12°; N5-C6-C7-N8 29°; C6-C7-N8-H23 112°; C6-C7-C9-O10 -107°; C7-C9-O11-H25 5°; hydrogen bond N8-H···O10 2.11 Å; hydrogen bond N8-H···N5 2.24 Å; hydrogen bond O11-H···O13 1.90 Å; hydrogen bond O14-H···N8 1.84 Å,0.032
5,C1-N2-C4-N5 168°; N5-C6-C7-N8 52°; C6-C7-N8-H23 -152°; C6-C7-C9-O10 147°; C7-C9-O11-H25 -176°; hydrogen bond O14-H···N8 1.93 Å,0.208

### CN(C)c1nc(C(N)=O)nc2c(S(C)(=O)=O)cccc12

conformer,shape,relative energy (eV)
1,C1-N2-C4-N5 6°; N5-C6-C7-N8 -171°; C6-C7-N8-H27 6°; C11-C12-S13-C14 62°,0.000
2,C1-N2-C4-N5 145°; N5-C6-C7-N8 -165°; C6-C7-N8-H27 175°; C11-C12-S13-C14 66°,0.003
3,C1-N2-C4-N5 141°; N5-C6-C7-N8 -7°; C6-C7-N8-H27 2°; C11-C12-S13-C14 58°,0.048